## Enthalpies of homolysis of CC(=O)OC(C[SiH3])B(O)O (computed, gas phase, 298.15 K, ±0.5 kcal/mol)

{"bond": "C-C", "radicals_formed": "[CH3] + O=[C]OC(C[SiH3])B(O)O", "enthalpy_of_homolysis_kcal_per_mol": 94.1}
{"bond": "C-O", "radicals_formed": "C[C]=O + [O]C(C[SiH3])B(O)O", "enthalpy_of_homolysis_kcal_per_mol": 96.0}
{"bond": "C-O", "radicals_formed": "CC([O])=O + OB(O)[CH]C[SiH3]", "enthalpy_of_homolysis_kcal_per_mol": 80.5}
{"bond": "C-C", "radicals_formed": "CC(=O)O[CH]B(O)O + [CH2][SiH3]", "enthalpy_of_homolysis_kcal_per_mol": 78.7}
{"bond": "C-Si", "radicals_formed": "[CH2]C(OC(C)=O)B(O)O + [SiH3]", "enthalpy_of_homolysis_kcal_per_mol": 86.4}
{"bond": "C-B", "radicals_formed": "CC(=O)O[CH]C[SiH3] + O[B]O", "enthalpy_of_homolysis_kcal_per_mol": 99.2}
{"bond": "B-O", "radicals_formed": "CC(=O)OC([B]O)C[SiH3] + [OH]", "enthalpy_of_homolysis_kcal_per_mol": 151.6}
{"bond": "C-H", "radicals_formed": "[CH2]C(=O)OC(C[SiH3])B(O)O + [H]", "enthalpy_of_homolysis_kcal_per_mol": 98.5}
{"bond": "C-H", "radicals_formed": "CC(=O)O[C](C[SiH3])B(O)O + [H]", "enthalpy_of_homolysis_kcal_per_mol": 88.3}
{"bond": "C-H", "radicals_formed": "CC(=O)OC([CH][SiH3])B(O)O + [H]", "enthalpy_of_homolysis_kcal_per_mol": 96.4}
{"bond": "Si-H", "radicals_formed": "CC(=O)OC(C[SiH2])B(O)O + [H]", "enthalpy_of_homolysis_kcal_per_mol": 92.5}
{"bond": "O-H", "radicals_formed": "CC(=O)OC(C[SiH3])B([O])O + [H]", "enthalpy_of_homolysis_kcal_per_mol": 116.1}